## Conformers of C=C[C@H](OC(=O)CC(=O)OC)[S@@](C)=O (computed, isolated molecules, atoms numbered as in the SMILES, hydrogens last, machine-learned potential, ±0.4 kJ/mol)

conformer	shape	energy above the lowest (kJ/mol)
1	C1-C2-C3-O4 -4°; C2-C3-O4-C5 128°; C3-O4-C5-O6 0°; O4-C5-C7-C8 -82°; C5-C7-C8-O9 -2°	0.0
2	C1-C2-C3-O4 -129°; C2-C3-O4-C5 159°; C3-O4-C5-O6 -2°; O4-C5-C7-C8 -179°; C5-C7-C8-O9 -99°	5.9
3	C1-C2-C3-O4 -128°; C2-C3-O4-C5 154°; C3-O4-C5-O6 -4°; O4-C5-C7-C8 -85°; C5-C7-C8-O9 -4°	7.5
4	C1-C2-C3-O4 -119°; C2-C3-O4-C5 93°; C3-O4-C5-O6 -2°; O4-C5-C7-C8 -79°; C5-C7-C8-O9 -8°	8.2